Bond lengths and angles, computed (gas phase, atoms numbered as in the SMILES, hydrogens last)

**C=C[C@H](N/C=C/[C@H]1CO1)Oc1ccccc1**

bond: length (Å)
C1=C2: 1.329
C2-C3: 1.501
C3-N4: 1.436
N4-C5: 1.397
C5=C6: 1.335
C6-C7: 1.479
C7-C8: 1.468
C8-O9: 1.431
C3-O10: 1.427
O10-C11: 1.363
C11:C12: 1.393
C12:C13: 1.395
C13:C14: 1.386
C14:C15: 1.394
C15:C16: 1.385
O9-C7: 1.426
C16:C11: 1.396
C1-H17: 1.079
C1-H18: 1.080
C2-H19: 1.082
C3-H20: 1.093
N4-H21: 1.008
C5-H22: 1.082
C6-H23: 1.084
C7-H24: 1.085
C8-H25: 1.083
C8-H26: 1.083
C12-H27: 1.080
C13-H28: 1.081
C14-H29: 1.080
C15-H30: 1.081
C16-H31: 1.081

angle: value (degrees)
C1-C2-C3: 125.0
C2-C3-N4: 110.9
C2-C3-O10: 107.5
N4-C3-O10: 113.5
C3-N4-C5: 117.4
N4-C5-C6: 124.8
C5-C6-C7: 122.1
C6-C7-C8: 122.0
C6-C7-O9: 116.6
C8-C7-O9: 59.2
C7-C8-O9: 58.9
C8-O9-C7: 61.9
C3-O10-C11: 118.1
O10-C11-C12: 124.9

**C=C[C@H](N/C=C/[C@@H]1CO1)Oc1ccccc1**

bond: length (Å)
C1=C2: 1.330
C2-C3: 1.501
C3-N4: 1.423
N4-C5: 1.390
C5=C6: 1.339
C6-C7: 1.469
C7-C8: 1.463
C8-O9: 1.428
C3-O10: 1.431
O10-C11: 1.365
C11:C12: 1.392
C12:C13: 1.394
C13:C14: 1.387
C14:C15: 1.394
C15:C16: 1.386
O9-C7: 1.441
C16:C11: 1.395
C1-H17: 1.080
C1-H18: 1.081
C2-H19: 1.083
C3-H20: 1.095
N4-H21: 1.007
C5-H22: 1.083
C6-H23: 1.083
C7-H24: 1.085
C8-H25: 1.083
C8-H26: 1.083
C12-H27: 1.080
C13-H28: 1.081
C14-H29: 1.080
C15-H30: 1.081
C16-H31: 1.081

angle: value (degrees)
C1-C2-C3: 123.9
C2-C3-N4: 109.5
C2-C3-O10: 111.9
N4-C3-O10: 109.6
C3-N4-C5: 120.0
N4-C5-C6: 126.8
C5-C6-C7: 121.0
C6-C7-C8: 121.7
C6-C7-O9: 116.6
C8-C7-O9: 58.9
C7-C8-O9: 59.8
C8-O9-C7: 61.3
C3-O10-C11: 118.1
O10-C11-C12: 124.0

**C=C[C@H](N/C=C\[C@H]1CO1)Oc1ccccc1**

bond: length (Å)
C1=C2: 1.330
C2-C3: 1.502
C3-N4: 1.435
N4-C5: 1.389
C5=C6: 1.341
C6-C7: 1.478
C7-C8: 1.468
C8-O9: 1.433
C3-O10: 1.425
O10-C11: 1.365
C11:C12: 1.395
C12:C13: 1.385
C13:C14: 1.394
C14:C15: 1.386
C15:C16: 1.394
O9-C7: 1.442
C16:C11: 1.392
C1-H17: 1.080
C1-H18: 1.079
C2-H19: 1.083
C3-H20: 1.093
N4-H21: 1.010
C5-H22: 1.082
C6-H23: 1.080
C7-H24: 1.084
C8-H25: 1.083
C8-H26: 1.082
C12-H27: 1.081
C13-H28: 1.081
C14-H29: 1.080
C15-H30: 1.081
C16-H31: 1.079

angle: value (degrees)
C1-C2-C3: 125.3
C2-C3-N4: 110.8
C2-C3-O10: 107.3
N4-C3-O10: 113.8
C3-N4-C5: 118.0
N4-C5-C6: 125.9
C5-C6-C7: 126.4
C6-C7-C8: 122.8
C6-C7-O9: 118.4
C8-C7-O9: 59.0
C7-C8-O9: 59.6
C8-O9-C7: 61.4
C3-O10-C11: 118.2
O10-C11-C12: 115.2

**C[C@H](COC(F)(F)F)OC(=O)CCC#N**

bond: length (Å)
C1-C2: 1.513
C2-C3: 1.504
C3-O4: 1.433
O4-C5: 1.338
C5-F6: 1.319
C5-F7: 1.338
C5-F8: 1.339
C2-O9: 1.441
O9-C10: 1.341
C10=O11: 1.204
C10-C12: 1.505
C12-C13: 1.524
C13-C14: 1.462
C14#N15: 1.156
C1-H16: 1.087
C1-H17: 1.089
C1-H18: 1.089
C2-H19: 1.089
C3-H20: 1.090
C3-H21: 1.089
C12-H22: 1.090
C12-H23: 1.089
C13-H24: 1.088
C13-H25: 1.088

angle: value (degrees)
C1-C2-C3: 111.7
C1-C2-O9: 110.1
C3-C2-O9: 105.8
C2-C3-O4: 107.4
C3-O4-C5: 115.0
O4-C5-F6: 108.4
O4-C5-F7: 112.5
O4-C5-F8: 112.4
F6-C5-F7: 108.4
F6-C5-F8: 108.5
F7-C5-F8: 106.5
C2-O9-C10: 116.0
O9-C10-O11: 124.4
O9-C10-C12: 110.7

**C#C[C@H]1C(=O)NC(=O)[C@@H]1Cc1ccccc1**

bond: length (Å)
C1#C2: 1.204
C2-C3: 1.454
C3-C4: 1.531
C4=O5: 1.199
C4-N6: 1.385
N6-C7: 1.382
C7=O8: 1.205
C7-C9: 1.521
C9-C10: 1.531
C10-C11: 1.505
C11:C12: 1.396
C12:C13: 1.391
C13:C14: 1.390
C14:C15: 1.391
C15:C16: 1.391
C9-C3: 1.538
C16:C11: 1.396
C1-H17: 1.062
C3-H18: 1.095
N6-H19: 1.007
C9-H20: 1.093
C10-H21: 1.090
C10-H22: 1.090
C12-H23: 1.083
C13-H24: 1.081
C14-H25: 1.081
C15-H26: 1.081
C16-H27: 1.082

angle: value (degrees)
C1-C2-C3: 178.3
C2-C3-C4: 113.5
C2-C3-C9: 114.7
C4-C3-C9: 104.6
C3-C4-O5: 128.1
C3-C4-N6: 106.4
O5-C4-N6: 125.5
C4-N6-C7: 114.8
N6-C7-O8: 125.2
N6-C7-C9: 107.4
O8-C7-C9: 127.3
C7-C9-C10: 113.1
C7-C9-C3: 104.0
C10-C9-C3: 116.3

**COC(=O)CO/C=C/N(C)C**

bond: length (Å)
C1-O2: 1.433
O2-C3: 1.331
C3=O4: 1.206
C3-C5: 1.520
C5-O6: 1.400
O6-C7: 1.371
C7=C8: 1.341
C8-N9: 1.403
N9-C10: 1.444
N9-C11: 1.453
C1-H12: 1.083
C1-H13: 1.087
C1-H14: 1.087
C5-H15: 1.092
C5-H16: 1.089
C7-H17: 1.077
C8-H18: 1.082
C10-H19: 1.088
C10-H20: 1.100
C10-H21: 1.089
C11-H22: 1.088
C11-H23: 1.098
C11-H24: 1.088

angle: value (degrees)
C1-O2-C3: 114.4
O2-C3-O4: 124.6
O2-C3-C5: 112.4
O4-C3-C5: 123.0
C3-C5-O6: 114.8
C5-O6-C7: 115.8
O6-C7-C8: 126.3
C7-C8-N9: 125.1
C8-N9-C10: 115.5
C8-N9-C11: 112.8
C10-N9-C11: 112.5